Calculated tautomers (isolated molecules, 298.15 K, ±0.014 to 0.03 eV)

tautomer A	tautomer B	ΔH (A to B) (eV)	ΔG (A to B) (eV)
Cc1ccc(C=C(O)C=C(O)S(C)=O)cc1	Cc1ccc(CC(=O)C=C(O)S(C)=O)cc1	-0.430	-0.422
Cc1ccc(CC(O)=CC(=O)S(C)=O)cc1	Cc1ccc(CC(=O)C=C(O)S(C)=O)cc1	0.109	0.115
Cc1ccc(C=C(O)CC(=O)S(C)=O)cc1	Cc1ccc(CC(=O)C=C(O)S(C)=O)cc1	-0.150	-0.153
Cc1ccc(CC(=O)CC(=O)S(C)=O)cc1	Cc1ccc(CC(=O)C=C(O)S(C)=O)cc1	0.067	0.094
N#CC(O)=CC(=O)C=C(O)O	N#CC(O)=CC(=O)CC(=O)O	-0.119	-0.169
N#CC(=O)C=C(O)CC(=O)O	N#CC(O)=CC(=O)CC(=O)O	-0.008	-0.006
N#CC(=O)CC(=O)C=C(O)O	N#CC(O)=CC(=O)CC(=O)O	-0.368	-0.372
N#CC(=O)C=C(O)C=C(O)O	N#CC(O)=CC(=O)CC(=O)O	-0.369	-0.410
N#CC=C(O)CC(=O)C(F)F	N#CCC(=O)C=C(O)C(F)F	-0.322	-0.308
N#CCC(O)=CC(O)=C(F)F	N#CCC(=O)C=C(O)C(F)F	-0.898	-0.881
N#CCC(O)=CC(=O)C(F)F	N#CCC(=O)C=C(O)C(F)F	0.007	0.012
N#CCC(=O)CC(=O)C(F)F	N#CCC(=O)C=C(O)C(F)F	-0.143	-0.103
N#CC=C(O)CC(=O)c1ccc([N+](=O)[O-])cc1	N#CCC(=O)C=C(O)c1ccc([N+](=O)[O-])cc1	-0.290	-0.304
N#CCC(=O)CC(=O)c1ccc([N+](=O)[O-])cc1	N#CCC(=O)C=C(O)c1ccc([N+](=O)[O-])cc1	-0.169	-0.145
N#CC=C(O)C=C(O)c1ccc([N+](=O)[O-])cc1	N#CCC(=O)C=C(O)c1ccc([N+](=O)[O-])cc1	-0.407	-0.410
N#CCC(O)=CC(=O)c1ccc([N+](=O)[O-])cc1	N#CCC(=O)C=C(O)c1ccc([N+](=O)[O-])cc1	-0.008	-0.013
N#CC=C(O)CC(=O)CF	N#CCC(O)=CC(=O)CF	-0.317	-0.294
N#CCC(=O)C=C(O)CF	N#CCC(O)=CC(=O)CF	-0.010	-0.013
N#CC=C(O)CC(O)=CF	N#CCC(O)=CC(=O)CF	-0.681	-0.687
N#CCC(=O)CC(=O)CF	N#CCC(O)=CC(=O)CF	-0.129	-0.088
N#Cc1ccc(CC(O)=CC=O)cc1	N#Cc1ccc(CC(=O)C=CO)cc1	-0.009	-0.014
N#Cc1ccc(C=C(O)CC=O)cc1	N#Cc1ccc(CC(=O)C=CO)cc1	-0.403	-0.372
N#Cc1ccc(C=C(O)C=CO)cc1	N#Cc1ccc(CC(=O)C=CO)cc1	-0.528	-0.523
N#Cc1ccc(CC(=O)CC=O)cc1	N#Cc1ccc(CC(=O)C=CO)cc1	-0.178	-0.126
N=C(O)C(O)CC(O)=CC1=CC1	NC(=O)C(O)=CC(=O)CC1CC1	-2.259	-2.257
NC(O)=C(O)C=C(O)C=C1CC1	NC(=O)C(O)=CC(=O)CC1CC1	-2.040	-2.009
NC(=O)C(O)CC(=O)C=C1CC1	NC(=O)C(O)=CC(=O)CC1CC1	-0.766	-0.741
NC(O)C(O)=CC(=O)C=C1CC1	NC(=O)C(O)=CC(=O)CC1CC1	-1.520	-1.521
N=C(O)C(O)=CC(O)=COc1ccccc1	NC(=O)C(O)=CC(=O)COc1ccccc1	-1.007	-0.992
NC(=O)C(=O)C=C(O)COc1ccccc1	NC(=O)C(O)=CC(=O)COc1ccccc1	0.001	0.002
N=C(O)C(=O)CC(=O)COc1ccccc1	NC(=O)C(O)=CC(=O)COc1ccccc1	-0.585	-0.576
NC(=O)C(=O)CC(O)=COc1ccccc1	NC(=O)C(O)=CC(=O)COc1ccccc1	-0.435	-0.394
N=CC(O)C=C(O)CC(=O)O	NCC(=O)C=C(O)CC(=O)O	-0.683	-0.738
NCC(=O)CC(=O)C=C(O)O	NCC(=O)C=C(O)CC(=O)O	-0.295	-0.310
N=CC(O)CC(O)=CC(=O)O	NCC(=O)C=C(O)CC(=O)O	-0.270	-0.329
N=CC(O)CC(=O)CC(=O)O	NCC(=O)C=C(O)CC(=O)O	-0.386	-0.410
NC=C(O)CC=O	NCC(=O)C=CO	-0.416	-0.416
N=CC(O)CC=O	NCC(=O)C=CO	-0.437	-0.440
NCC(O)=CC=O	NCC(=O)C=CO	-0.110	-0.128
NC=C(O)C=CO	NCC(=O)C=CO	-0.480	-0.501
NCC=C(O)CC=O	NCCC(=O)C=CO	-0.450	-0.413
NCCC(=O)CC=O	NCCC(=O)C=CO	-0.193	-0.158
NCCC(O)=CC=O	NCCC(=O)C=CO	-0.055	-0.047
NCC=C(O)C=CO	NCCC(=O)C=CO	-0.485	-0.498
N=C1C=CC(C(=O)CC(=O)CC(=O)O)=CC1	Nc1ccc(C(O)=CC(=O)CC(=O)O)cc1	-1.375	-1.305
Nc1ccc(C(O)=CC(=O)C=C(O)O)cc1	Nc1ccc(C(O)=CC(=O)CC(=O)O)cc1	-0.266	-0.291
N=C1C=CC(C(O)=CC(=O)C=C(O)O)=CC1	Nc1ccc(C(O)=CC(=O)CC(=O)O)cc1	-1.515	-1.519
N=C1C=CC(C(=O)C=C(O)CC(=O)O)C=C1	Nc1ccc(C(O)=CC(=O)CC(=O)O)cc1	-1.334	-1.308